# Electron affinities of radicals (calculated, isolated molecules, 298.15 K, from a machine-learned potential, ±1.8 kJ/mol)

| radical | anion | electron affinity (kJ/mol) |
| --- | --- | --- |
| O=C[CH]OCCl | O=C[CH-]OCCl | 197.9 |